# Computed bond dissociation enthalpy by substituent (isolated molecules, 298.15 K, machine-learned potential, ±2 kJ/mol)

| substituent | molecule | product | bond dissociation enthalpy (kJ/mol) |
| --- | --- | --- | --- |
| amino | NCP(=O)(O)O | NC[P](=O)O + [OH] | 503.3 |
| isopropenyl | C=C(C)CP(=O)(O)O | C=C(C)C[P](=O)O + [OH] | 506.3 |
| hydroxymethyl | O=P(O)(O)CCO | O=[P](O)CCO + [OH] | 507.1 |
| allyl | C=CCCP(=O)(O)O | C=CCC[P](=O)O + [OH] | 507.3 |
| propynyl | CC#CCP(=O)(O)O | CC#CC[P](=O)O + [OH] | 507.4 |
| 4-(trifluoromethyl)phenyl | O=P(O)(O)Cc1ccc(C(F)(F)F)cc1 | O=[P](O)Cc1ccc(C(F)(F)F)cc1 + [OH] | 507.4 |
| methyl | CCP(=O)(O)O | CC[P](=O)O + [OH] | 507.7 |
| ethynyl | C#CCP(=O)(O)O | C#CC[P](=O)O + [OH] | 507.9 |
| trifluoromethyl | O=P(O)(O)CC(F)(F)F | O=[P](O)CC(F)(F)F + [OH] | 508.9 |
| 4-pyridyl | O=P(O)(O)Cc1ccncc1 | O=[P](O)Cc1ccncc1 + [OH] | 509.0 |
| chloro | O=P(O)(O)CCl | O=[P](O)CCl + [OH] | 509.2 |
| dihydroxyboryl | O=P(O)(O)CB(O)O | O=[P](O)CB(O)O + [OH] | 509.8 |
| cyano | N#CCP(=O)(O)O | N#CC[P](=O)O + [OH] | 509.9 |
| acetamido | CC(=O)NCP(=O)(O)O | CC(=O)NC[P](=O)O + [OH] | 510.5 |
| acetyl | CC(=O)CP(=O)(O)O | CC(=O)C[P](=O)O + [OH] | 510.7 |
| difluoromethyl | O=P(O)(O)CC(F)F | O=[P](O)CC(F)F + [OH] | 511.1 |
| methoxymethyl | COCCP(=O)(O)O | COCC[P](=O)O + [OH] | 512.4 |
| methylsulfonyl | CS(=O)(=O)CP(=O)(O)O | CS(=O)(=O)C[P](=O)O + [OH] | 513.7 |
| carboxy | O=C(O)CP(=O)(O)O | O=C(O)C[P](=O)O + [OH] | 515.6 |
| 2-hydroxyethyl | O=P(O)(O)CCCO | O=[P](O)CCCO + [OH] | 516.3 |

| substituent | molecule | product | bond dissociation enthalpy (kJ/mol) |
| --- | --- | --- | --- |
| methoxy | COc1ccc(P(C)C)[nH]1 | COc1c[c]c(P(C)C)[nH]1 + [H] | 495.6 |
| isopropyl | CC(C)c1ccc(P(C)C)[nH]1 | CC(C)c1c[c]c(P(C)C)[nH]1 + [H] | 496.1 |
| propargyl | C#CCc1ccc(P(C)C)[nH]1 | C#CCc1c[c]c(P(C)C)[nH]1 + [H] | 496.1 |
| bromo | CP(C)c1ccc(Br)[nH]1 | CP(C)c1[c]cc(Br)[nH]1 + [H] | 496.6 |
| fluoro | CP(C)c1ccc(F)[nH]1 | CP(C)c1[c]cc(F)[nH]1 + [H] | 496.8 |
| H | CP(C)c1ccc[nH]1 | CP(C)c1[c]cc[nH]1 + [H] | 496.8 |
| carboxymethyl | CP(C)c1ccc(CC(=O)O)[nH]1 | CP(C)c1[c]cc(CC(=O)O)[nH]1 + [H] | 496.9 |

| substituent | molecule | product | bond dissociation enthalpy (kJ/mol) |
| --- | --- | --- | --- |
| dihydroxyboryl | COC(=O)c1cccc(B(O)O)c1 | COC(=O)c1[c]c(B(O)O)ccc1 + [H] | 466.3 |
| trimethylsilyl | COC(=O)c1cccc([Si](C)(C)C)c1 | COC(=O)c1[c]c([Si](C)(C)C)ccc1 + [H] | 466.8 |
| dimethylamino | COC(=O)c1cccc(N(C)C)c1 | COC(=O)c1[c]c(N(C)C)ccc1 + [H] | 470.4 |
| acetyl | COC(=O)c1cccc(C(C)=O)c1 | COC(=O)c1[c]c(C(C)=O)ccc1 + [H] | 472.7 |
| cyclopropyl | COC(=O)c1cccc(C2CC2)c1 | COC(=O)c1[c]c(C2CC2)ccc1 + [H] | 473.4 |
| phenyl | COC(=O)c1cccc(-c2ccccc2)c1 | COC(=O)c1[c]c(-c2ccccc2)ccc1 + [H] | 474.9 |
| aminomethyl | COC(=O)c1cccc(CN)c1 | COC(=O)c1[c]c(CN)ccc1 + [H] | 475.4 |
| H | COC(=O)c1ccccc1 (methoxycarbonylbenzene) | COC(=O)c1[c]cccc1 + [H] | 475.6 |
| hydroxymethyl | COC(=O)c1cccc(CO)c1 | COC(=O)c1[c]c(CO)ccc1 + [H] | 477.4 |
| chloromethyl | COC(=O)c1cccc(CCl)c1 | COC(=O)c1[c]c(CCl)ccc1 + [H] | 477.5 |
| acetamido | COC(=O)c1cccc(NC(C)=O)c1 | COC(=O)c1[c]c(NC(C)=O)ccc1 + [H] | 478.4 |
| amino | COC(=O)c1cccc(N)c1 | COC(=O)c1[c]c(N)ccc1 + [H] | 478.6 |
| formyl | COC(=O)c1cccc(C=O)c1 | COC(=O)c1[c]c(C=O)ccc1 + [H] | 478.8 |
| methoxycarbonyl | COC(=O)c1cccc(C(=O)OC)c1 | COC(=O)c1[c]c(C(=O)OC)ccc1 + [H] | 480.0 |
| carboxy | COC(=O)c1cccc(C(=O)O)c1 | COC(=O)c1[c]c(C(=O)O)ccc1 + [H] | 480.8 |
| ethynyl | C#Cc1cccc(C(=O)OC)c1 | C#Cc1[c]c(C(=O)OC)ccc1 + [H] | 481.1 |
| trifluoromethyl | COC(=O)c1cccc(C(F)(F)F)c1 | COC(=O)c1[c]c(C(F)(F)F)ccc1 + [H] | 482.0 |
| cyano | COC(=O)c1cccc(C#N)c1 | COC(=O)c1[c]c(C#N)ccc1 + [H] | 483.6 |
| fluoro | COC(=O)c1cccc(F)c1 | COC(=O)c1[c]c(F)ccc1 + [H] | 486.5 |
| nitro | COC(=O)c1cccc([N+](=O)[O-])c1 | COC(=O)c1[c]c([N+](=O)[O-])ccc1 + [H] | 488.0 |